Bond dissociation enthalpy by substituent (computed, isolated molecules, 298.15 K, ±0.6 kcal/mol)

substituent: molecule; product; bond dissociation enthalpy (kcal/mol)
cyclobutyl: Cc1ccc(C(C=O)CC2CCC2)cc1; Cc1ccc([C](C=O)CC2CCC2)cc1 + [H]; 82.0
methoxycarbonyl: COC(=O)CC(C=O)c1ccc(C)cc1; COC(=O)C[C](C=O)c1ccc(C)cc1 + [H]; 82.8
isopropenyl: C=C(C)CC(C=O)c1ccc(C)cc1; C=C(C)C[C](C=O)c1ccc(C)cc1 + [H]; 80.9
H: Cc1ccc(C(C)C=O)cc1; C[C](C=O)c1ccc(C)cc1 + [H]; 80.8
dimethylphosphino: Cc1ccc(C(C=O)CP(C)C)cc1; Cc1ccc([C](C=O)CP(C)C)cc1 + [H]; 79.5